# Geometry (computed, isolated molecules, Å, at the energy minimum)

46
C15H26N2O2S
H 0.08 1.78 -1.21
C 0.16 1.52 -0.14
H -2.00 1.75 -0.15
H -2.38 -0.85 -0.79
O 0.40 0.12 -0.05
H -0.50 2.49 3.35
C 2.64 1.86 -0.08
C 1.18 2.25 2.00
H -2.65 -3.21 -2.69
H -0.34 -1.46 1.00
H -1.35 0.91 1.24
C -1.18 1.76 0.57
H 3.71 0.04 -0.54
H -1.92 -2.41 2.43
H -2.14 3.22 1.83
H 2.72 2.19 -1.12
H -0.73 -0.02 -2.36
H -2.52 -3.17 1.16
H 2.06 2.67 2.48
C -0.88 -2.50 -0.58
H 2.86 -0.01 1.00
H 3.46 2.35 0.47
H 1.13 1.20 2.29
H 2.57 -2.14 -1.10
N -0.75 -2.38 0.85
C -1.14 -1.00 -2.59
H 1.55 -0.01 -1.75
S 0.20 -2.16 -2.99
C -0.09 2.99 2.47
C 0.49 -2.60 -1.25
H 0.75 -3.66 -1.24
C -1.85 -1.59 -1.39
H -0.98 3.90 0.71
N -2.08 -2.29 1.44
C -2.63 -2.88 -1.65
C 2.80 0.35 -0.03
H -1.78 -0.92 -3.46
H 1.72 -2.12 0.44
C 1.60 -0.31 -0.70
H 0.16 4.01 2.78
H -3.62 -2.93 -1.21
C 1.65 -1.82 -0.61
O -1.68 -3.66 -0.88
C -1.17 3.05 1.38
C 1.30 2.33 0.48
H 1.16 3.37 0.18
SMILES: NN[C@@]12OC[C@@H]1CS[C@H]2C[C@@H]1CC[C@@H]2CCCC[C@@H]2O1